# Bonds broken and formed (calculated, gas phase, 298.15 K, bond dissociation enthalpies in kJ/mol, ±2 kJ/mol)

C=CC1CCC(F)C(OC)C1 + [H][H] → C=CC1CCCC(OC)C1 + F
Broken: C-F in C=CC1CCC(F)C(OC)C1 480.2, H-H in [H][H] 435.4
Formed: C-H in C=CC1CCCC(OC)C1 416.4, F-H in F 570.3
ΔH = 915.6 - 986.7 = -71.1 kJ/mol